**Reaction thermochemistry (calculated, gas phase, 298.15 K, ±2 kJ/mol)**

| reaction | reaction enthalpy (kJ/mol) | ΔG (kJ/mol) |
| --- | --- | --- |
| C#CC1C=CCC1 + Br → C#CC1CCC(Br)C1 | -70.5 | -25.3 |
| C#CC1C=CCC1 + C → C#C + CC1C=CCC1 | 26.5 | 26.9 |
| C#CC1C=CCC1 + O → C#CC1CCCC1O | -45.4 | 0.9 |
| C#CC1C=CCC1 + Cl → C#CC1CCCC1Cl | -61.3 | -17.0 |
| C#CC1CCC=C1CCl + C → C#CC1CCC=C1C + CCl | 14.9 | 9.4 |
| C#CC1CCC=C1CCl + C → C#C + CC1CCC=C1CCl | 26.7 | 27.5 |
| C#CC1CCC=C1CCl + [H][H] → C#CC1CCCC1CCl | -112.1 | -73.8 |
| C#CC1CCC=C1CCl + Cl → C#CC1CCC(Cl)C1CCl | -57.1 | -11.7 |
| C#CC1CCC=C1CO + Br → C#CC1CCC(Br)C1CO | -68.7 | -21.4 |
| C#CC1CCC=C1CO + C → C#CC1CCC=C1C + CO | 17.5 | 9.5 |
| C#CC1CCC=C1CO + Cl → C#CC1CCCC1(Cl)CO | -66.9 | -18.7 |
| C#CC1CCC=C1CO + Cl → C#CC1CCC(Cl)C1CO | -59.3 | -12.9 |
| C#CCC1=CCCC1 + BrBr → C#CCC1(Br)CCCC1Br | -119.2 | -69.2 |
| C#CCC1=CCCC1 + Cl → C#CCC1CCCC1Cl | -57.2 | -11.9 |
| C#CCC1=CCCC1 + C → C#C + CCC1=CCCC1 | 27.8 | 28.4 |
| C#CCC1=CCCC1 + [H][H] → C=CCC1=CCCC1 | -168.1 | -131.9 |